**Isomers, computed (gas phase, 298.15 K)**

**C14H18O3 (±0.012 eV)**

isomer: relative enthalpy (eV)
- COc1ccc([C@@H]2CC[C@H](CCO)C2=O)cc1: 0.023
- COc1ccc([C@@H]2CC[C@@H](CCO)C2=O)cc1: 0.000

**C8H6N2OS (±0.01 eV)**

- N#C[C@@H]1C(=O)N[C@@H]1c1cccs1: 0.031
- N#C[C@@H]1C(=O)N[C@H]1c1cccs1: 0.000

**C10H16O3 (±0.02 eV)**

- C=C[C@@H](OC/C=C/COC)C(C)=O: 2.387
- O=C(CC1CCC1)C[C@@H](O)[C@@H]1CO1: 2.068
- C=C(CO/C=C/C(C)C)OC(C)=O: 1.186
- C[C@@H](CC=O)OC(=O)CC1CCC1: 0.616
- CC(C)[C@@H](O)[C@H](O)Cc1ccco1: 0.552
- COC(=O)[C@@]12CCC[C@@H]1CCOC2: 0.000